Calculated bond dissociation enthalpies of CCNC(=O)CC(C)(C)C (isolated molecules, 298.15 K, ±0.5 kcal/mol):

| bond | radicals formed | bond dissociation enthalpy (kcal/mol) |
| --- | --- | --- |
| C-C | methyl radical, [CH3] + [CH2]NC(=O)CC(C)(C)C | 83.6 |
| C-N | ethyl radical, [CH2]C + CC(C)(C)CC([NH])=O | 95.8 |
| C-N | CC[NH] + CC(C)(C)C[C]=O | 96.0 |
| C-C | CCN[C]=O + [CH2]C(C)(C)C | 88.0 |
| C-C | [CH2]C(=O)NCC + tert-butyl radical, C[C](C)C | 83.4 |
| C-C | CCNC(=O)C[C](C)C + methyl radical, [CH3] | 86.8 |
| C-H | [CH2]CNC(=O)CC(C)(C)C + hydrogen atom, [H] | 102.3 |
| C-H | C[CH]NC(=O)CC(C)(C)C + hydrogen atom, [H] | 92.9 |
| N-H | CC[N]C(=O)CC(C)(C)C + hydrogen atom, [H] | 107.7 |
| C-H | CCNC(=O)[CH]C(C)(C)C + hydrogen atom, [H] | 95.3 |
| C-H | [CH2]C(C)(C)CC(=O)NCC + hydrogen atom, [H] | 102.2 |